Conformers (calculated, isolated molecules, atoms numbered as in the SMILES, hydrogens last, ±0.4 kJ/mol)

O=C(O)CCSCC1CC1:

{"conformer": "1", "shape": "O1-C2-O3-H11 1°; O1-C2-C4-C5 23°; C2-C4-C5-S6 72°; C4-C5-S6-C7 -101°; C5-S6-C7-C8 -64°", "delta_e_kj_per_mol": 0.0}
{"conformer": "2", "shape": "O1-C2-O3-H11 0°; O1-C2-C4-C5 2°; C2-C4-C5-S6 179°; C4-C5-S6-C7 71°; C5-S6-C7-C8 62°", "delta_e_kj_per_mol": 1.3}
{"conformer": "3", "shape": "O1-C2-O3-H11 0°; O1-C2-C4-C5 -2°; C2-C4-C5-S6 178°; C4-C5-S6-C7 -176°; C5-S6-C7-C8 -67°", "delta_e_kj_per_mol": 2.2}
{"conformer": "4", "shape": "O1-C2-O3-H11 -1°; O1-C2-C4-C5 92°; C2-C4-C5-S6 178°; C4-C5-S6-C7 -71°; C5-S6-C7-C8 -62°", "delta_e_kj_per_mol": 3.7}
{"conformer": "5", "shape": "O1-C2-O3-H11 0°; O1-C2-C4-C5 2°; C2-C4-C5-S6 178°; C4-C5-S6-C7 71°; C5-S6-C7-C8 177°", "delta_e_kj_per_mol": 4.7}

N=C(Br)Cc1ccc([N+](=O)[O-])cc1:

{"conformer": "1", "shape": "N1-C2-C4-C5 -108°; C2-C4-C5-C6 71°; C7-C8-N9-O10 -180°", "delta_e_kj_per_mol": 0.0}
{"conformer": "2", "shape": "N1-C2-C4-C5 -116°; C2-C4-C5-C6 -110°; C7-C8-N9-O10 179°", "delta_e_kj_per_mol": 18.2}
{"conformer": "3", "shape": "N1-C2-C4-C5 113°; C2-C4-C5-C6 -76°; C7-C8-N9-O10 -180°", "delta_e_kj_per_mol": 18.4}

CC(=O)Nc1nocc1/N=N/c1c(F)ccc2ocnc12:

{"conformer": "1", "shape": "C1-C2-N4-C5 0°; C2-N4-C5-N6 0°; C8-C9-N10-N11 179°; N10-N11-C12-C13 -161°; hydrogen bond N4-H···N11 2.12 Å", "delta_e_kj_per_mol": 0.0}
{"conformer": "2", "shape": "C1-C2-N4-C5 0°; C2-N4-C5-N6 0°; C8-C9-N10-N11 -2°; N10-N11-C12-C13 -176°", "delta_e_kj_per_mol": 5.8}
{"conformer": "3", "shape": "C1-C2-N4-C5 0°; C2-N4-C5-N6 1°; C8-C9-N10-N11 2°; N10-N11-C12-C13 -31°", "delta_e_kj_per_mol": 13.5}

C#C[C@@H]1CC[C@@H](CCO)C1:

{"conformer": "1", "shape": "C5-C6-C7-C8 -178°; C6-C7-C8-O9 61°; C7-C8-O9-H22 -180°", "delta_e_kj_per_mol": 0.0}
{"conformer": "2", "shape": "C5-C6-C7-C8 179°; C6-C7-C8-O9 62°; C7-C8-O9-H22 -66°", "delta_e_kj_per_mol": 1.2}
{"conformer": "3", "shape": "C5-C6-C7-C8 -62°; C6-C7-C8-O9 -61°; C7-C8-O9-H22 -180°", "delta_e_kj_per_mol": 1.3}
{"conformer": "4", "shape": "C5-C6-C7-C8 -64°; C6-C7-C8-O9 -178°; C7-C8-O9-H22 -179°", "delta_e_kj_per_mol": 2.0}
{"conformer": "5", "shape": "C5-C6-C7-C8 -63°; C6-C7-C8-O9 179°; C7-C8-O9-H22 60°", "delta_e_kj_per_mol": 2.0}